**Geometry, computed (isolated molecules, Å, at the energy minimum)**

29
C8H13N5O2S
H -0.38 1.90 -2.51
C -1.03 -2.22 0.72
S 0.27 -3.31 1.37
C -0.42 -0.82 0.81
H 0.79 -2.20 -1.29
C 1.04 -1.02 0.36
H -0.91 -0.14 0.12
H -1.81 1.03 -3.09
H 1.62 -0.11 0.57
H -0.47 -1.04 3.00
N -0.39 4.19 1.02
N -0.15 3.46 0.04
H 2.31 -2.54 0.72
H -1.27 -2.46 -0.31
O -0.46 -0.14 -2.15
H 1.39 -0.55 -2.94
N -0.10 2.13 0.37
H 1.37 0.64 -1.61
C -0.42 0.99 2.57
H -0.27 0.87 -3.96
H -1.92 -2.33 1.33
N 1.24 -1.33 -1.04
O -0.53 3.33 2.14
C -0.45 -0.30 2.21
H -0.44 1.27 3.62
C -0.74 0.98 -2.97
C 0.94 -0.30 -1.97
C -0.34 2.11 1.65
N 1.54 -2.10 1.21

Structure: COCN[C@@H]1NSC[C@H]1/C=C\c1nnno1

32
C9H17NO4S
H -3.29 -2.31 -0.76
O 1.55 2.51 -0.02
C -2.48 -2.97 -0.44
H 1.38 -1.18 -0.69
C -1.19 -2.19 -0.23
H 1.60 2.56 2.05
H 2.91 0.32 0.66
H 3.18 2.64 1.23
H 0.72 4.29 0.67
C 2.18 2.19 1.20
H 2.30 4.44 -0.14
H -0.15 -2.29 -2.15
C -1.63 -0.78 -2.26
H -2.36 -3.75 -1.18
C -1.33 -1.01 0.73
C 1.35 3.91 -0.14
H -2.29 -1.40 -2.89
C 0.48 -0.60 -0.90
O -1.80 0.41 -2.19
C -0.13 -0.09 0.42
H -0.43 0.95 0.35
S 1.03 -0.14 1.77
H -2.80 -3.43 0.50
H -1.37 -1.33 1.78
O 0.42 0.51 2.88
H 0.85 4.08 -1.09
C -0.58 -1.53 -1.48
H -2.25 -0.47 0.52
H -0.43 -2.86 0.17
O 1.53 -1.48 1.87
N 2.32 0.77 1.33
H 0.73 0.23 -1.55

Structure: COCNS(=O)(=O)[C@@H]1C[C@@H](C)[C@@H](C=O)C1